Reaction enthalpies from bond strengths, computed (isolated molecules, 298.15 K, bond dissociation enthalpies in kcal/mol, ±0.5 kcal/mol):

C=Cc1nc(OC(C)=O)c[nH]1 + C → CC(=O)Oc1c[nH]c(C)n1 + C=C; broken C-C in C=Cc1nc(OC(C)=O)c[nH]1 123.3, C-H in C 104.7; formed C-C in CC(=O)Oc1c[nH]c(C)n1 110.7, C-H in C=C 110.5; ΔH 228.0 - 221.2 = 6.8 kcal/mol

C=Cc1nc(S(C)(=O)=O)c[nH]1 + Cl → C=CCl + CS(=O)(=O)c1c[nH]cn1; broken C-C in C=Cc1nc(S(C)(=O)=O)c[nH]1 123.4, Cl-H in Cl 103.0; formed C-Cl in C=CCl 94.6, C-H in CS(=O)(=O)c1c[nH]cn1 115.7; ΔH 226.4 - 210.3 = 16.1 kcal/mol